## Enthalpies of homolysis, computed (isolated molecules, 298.15 K, machine-learned potential, ±0.02 eV)

### CC(=O)CC=CN

bond: radicals formed | enthalpy of homolysis (eV)
C-H: CC(=O)C[C]=CN + [H] | 4.884
C-H: CC(=O)CC=[C]N + [H] | 4.675
C-N: [CH]=CCC(C)=O + [NH2] | 4.547
C-C: [CH2]C(C)=O + [CH]=CN | 4.287
C-H: [CH2]C(=O)CC=CN + [H] | 4.265
N-H: CC(=O)CC=C[NH] + [H] | 3.844
C-C: [CH3] + NC=CC[C]=O | 3.704
C-H: CC(=O)[CH]C=CN + [H] | 3.227
C-C: C[C]=O + [CH2]C=CN | 2.973

### ONC1CCCC1O

O-H: [O]C1CCCC1NO + [H] | 4.556
C-H: ONC1[CH]CCC1O + [H] | 4.301
C-H: ONC1CC[CH]C1O + [H] | 4.267
C-H: ONC1C[CH]CC1O + [H] | 4.228
C-O: ONC1[CH]CCC1 + [OH] | 4.137
C-H: ONC1CCC[C]1O + [H] | 4.008
C-H: ON[C]1CCCC1O + [H] | 4.005
N-H: O[N]C1CCCC1O + [H] | 3.578
O-H: [O]NC1CCCC1O + [H] | 3.272
C-N: [NH]O + OC1[CH]CCC1 | 3.048
N-O: [OH] + [NH]C1CCCC1O | 2.717

### O=C(O)c1cccc(CCC(F)(F)F)c1

C-F: O=C(O)c1cccc(CC[C](F)F)c1 + [F] | 5.532
C-H: O=C(O)c1[c]ccc(CCC(F)(F)F)c1 + [H] | 4.954
C-H: O=C(O)c1[c]c(CCC(F)(F)F)ccc1 + [H] | 4.939
C-H: O=C(O)c1c[c]cc(CCC(F)(F)F)c1 + [H] | 4.906
C-H: O=C(O)c1cc[c]c(CCC(F)(F)F)c1 + [H] | 4.895
C-O: O=[C]c1cccc(CCC(F)(F)F)c1 + [OH] | 4.760
O-H: [O]C(=O)c1cccc(CCC(F)(F)F)c1 + [H] | 4.760
C-C: O=[C]O + FC(F)(F)CCc1c[c]ccc1 | 4.630
C-C: O=C(O)c1c[c]ccc1 + [CH2]CC(F)(F)F | 4.498
C-H: O=C(O)c1cccc(C[CH]C(F)(F)F)c1 + [H] | 4.448
C-C: [CH2]Cc1cccc(C(=O)O)c1 + F[C](F)F | 4.411
C-H: O=C(O)c1cccc([CH]CC(F)(F)F)c1 + [H] | 3.874
C-C: [CH2]c1cccc(C(=O)O)c1 + [CH2]C(F)(F)F | 3.515

### CC(=O)Nc1ccc(C(=O)c2ccncn2)c(Br)c1C#N

C-C: CC(=O)Nc1[c]c(Br)c(C(=O)c2ccncn2)cc1 + [C]#N | 5.839
C-H: CC(=O)Nc1ccc(C(=O)c2[c]cncn2)c(Br)c1C#N + [H] | 5.029
C-N: CC([NH])=O + N#Cc1[c]ccc(C(=O)c2ccncn2)c1Br | 4.949
C-H: CC(=O)Nc1[c]cc(C(=O)c2ccncn2)c(Br)c1C#N + [H] | 4.945
C-H: CC(=O)Nc1c[c]c(C(=O)c2ccncn2)c(Br)c1C#N + [H] | 4.939
C-H: CC(=O)Nc1ccc(C(=O)c2ccn[c]n2)c(Br)c1C#N + [H] | 4.744
C-H: CC(=O)Nc1ccc(C(=O)c2c[c]ncn2)c(Br)c1C#N + [H] | 4.650
N-H: CC(=O)[N]c1ccc(C(=O)c2ccncn2)c(Br)c1C#N + [H] | 4.386
C-C: CC(=O)Nc1cc[c]c(Br)c1C#N + O=[C]c1ccncn1 | 4.339
C-H: [CH2]C(=O)Nc1ccc(C(=O)c2ccncn2)c(Br)c1C#N + [H] | 4.247
C-C: [CH3] + N#Cc1c(N[C]=O)ccc(C(=O)c2ccncn2)c1Br | 3.902
C-C: CC(=O)Nc1ccc([C]=O)c(Br)c1C#N + [c]1ccncn1 | 3.897
C-N: C[C]=O + N#Cc1c([NH])ccc(C(=O)c2ccncn2)c1Br | 3.707
C-Br: CC(=O)Nc1ccc(C(=O)c2ccncn2)[c]c1C#N + [Br] | 3.338

### CC(=O)CNC(N)=S

N-H: CC(=O)C[N]C(N)=S + [H] | 4.345
N-H: CC(=O)CNC([NH])=S + [H] | 4.229
C-H: [CH2]C(=O)CNC(N)=S + [H] | 4.175
C-N: CC(=O)CN[C]=S + [NH2] | 4.054
C-N: CC(=O)C[NH] + N[C]=S | 4.048
C-C: [CH3] + NC(=S)NC[C]=O | 3.826
C-H: CC(=O)[CH]NC(N)=S + [H] | 3.543
C-C: C[C]=O + [CH2]NC(N)=S | 3.378
C-N: [CH2]C(C)=O + [NH]C(N)=S | 3.325

### CCC=CN(C)CCC#N

C-C: [CH2]CN(C)C=CCC + [C]#N | 5.256
C-H: CC[C]=CN(C)CCC#N + [H] | 4.755
C-H: CCC=[C]N(C)CCC#N + [H] | 4.607
C-H: [CH2]CC=CN(C)CCC#N + [H] | 4.402
C-C: [CH2]C + [CH]=CN(C)CCC#N | 4.373
C-N: [CH]=CCC + C[N]CCC#N | 4.111
C-H: CCC=CN(C)[CH]CC#N + [H] | 4.057
C-H: CCC=CN(C)C[CH]C#N + [H] | 4.046
C-H: [CH2]N(C=CCC)CCC#N + [H] | 3.954
C-H: C[CH]C=CN(C)CCC#N + [H] | 3.611
C-C: [CH2]N(C)C=CCC + [CH2]C#N | 3.196
C-C: [CH3] + [CH2]C=CN(C)CCC#N | 3.177
C-N: CCC=C[N]C + [CH2]CC#N | 2.985
C-N: CCC=C[N]CCC#N + [CH3] | 2.877